Enthalpies of isomers, computed (gas phase, 298.15 K)

C8H7NO2 (±0.5 kcal/mol)

isomer: enthalpy above the lowest of these (kcal/mol)
C#Cc1cocc1NC(C)=O: 0.0
C=Cc1cccc([N+](=O)[O-])c1: 28.0

C6H9FO3S (±0.2 kcal/mol)

C=C[C@H](F)OC(=O)C[S@@](C)=O: 0.0
C=C[C@H](F)OC(=O)C[S@](C)=O: 1.1

C15H14 (±0.7 kcal/mol)

C(=C\c1ccccc1)/Cc1ccccc1: 0.0
CC#C/C=C/C=C/C=C/c1ccccc1: 52.1

C10H14N3O2P (±0.3 kcal/mol)

C=C[C@]1(P(C)C)C[C@@H]1CC(=O)c1nnon1: 0.0
C=C[C@]1(P(C)C)C[C@H]1CC(=O)c1nnon1: 0.6

C12H20F3NO2S (±0.8 kcal/mol)

O=S(=O)([C@H]1CCCN1)C1(CC(F)(F)F)CCCCC1: 0.0
NC[C@H]1CCC[C@H]2CCC[C@]21S(=O)(=O)CC(F)(F)F: 1.9

C15H23N3O4S (±0.3 kcal/mol)

c1nnoc1S[C@H]1OC[C@@H]2COCC[C@H]2[C@H]1OC[C@@H]1CCNC1: 0.0
c1nnoc1S[C@H]1OC[C@@H]2COCC[C@H]2[C@H]1OC[C@H]1CCNC1: 1.4
c1nnoc1S[C@H]1OC[C@H]2COCC[C@@H]2[C@@H]1OC[C@H]1CCNC1: 2.6
c1nnoc1S[C@H]1OC[C@H]2COCC[C@@H]2[C@@H]1OC[C@@H]1CCNC1: 3.3